**Heats of reaction, calculated (isolated molecules, 298.15 K, ±0.6 to 1.2 kcal/mol)**

reaction: type | heat of reaction (kcal/mol)
ON=CC(Sc1nnco1)C(O)c1ccncc1 + methane, C → CC=NO + OC(CSc1nnco1)c1ccncc1: exchange of groups with methane | 2.0
ON=CC(Sc1nnco1)C(O)c1ccncc1 → ON=CC(=Cc1ccncc1)Sc1nnco1 + water, O: loss of water | 9.9
ON=CC(Sc1nnco1)C(O)c1ccncc1 + nitric acid, O[N+](=O)[O-] → O=[N+]([O-])c1nnc(SC(C=NO)C(O)c2ccncc2)o1 + water, O: nitration of the aromatic ring with nitric acid | -15.7
ON=CC(Sc1nnco1)C(O)c1ccncc1 + methane, C → C=NO + CC(Sc1nnco1)C(O)c1ccncc1: exchange of groups with methane | 4.8
ON=CC(Sc1nnco1)C(O)c1ccncc1 + chlorine, ClCl → ON=CC(Sc1nnco1)C(O)(Cl)c1ccncc1 + hydrogen chloride, Cl: chlorination of a saturated carbon | -30.8
ON=CC(Sc1nnco1)C(O)c1ccncc1 + chlorine, ClCl → ON=CC(Cl)(Sc1nnco1)C(O)c1ccncc1 + hydrogen chloride, Cl: chlorination of a saturated carbon | -21.9
ON=CC(Sc1nnco1)C(O)c1ccncc1 + nitric acid, O[N+](=O)[O-] → O=[N+]([O-])c1cnccc1C(O)C(C=NO)Sc1nnco1 + water, O: nitration of the aromatic ring with nitric acid | -23.4
ON=CC(Sc1nnco1)C(O)c1ccncc1 + chlorine, ClCl → ON=CC(Sc1nnc(Cl)o1)C(O)c1ccncc1 + hydrogen chloride, Cl: chlorination of the aromatic ring | -24.2
ON=CC(c1cnnnc1)c1cccnn1 + nitric acid, O[N+](=O)[O-] → O=[N+]([O-])c1ccc(C(C=NO)c2cnnnc2)nn1 + water, O: nitration of the aromatic ring with nitric acid | -24.0
ON=CC(c1cnnnc1)c1cccnn1 + hydrogen, [H][H] → ONCC(c1cnnnc1)c1cccnn1: hydrogenation of the C=N bond | -16.7
ON=CC(c1cnnnc1)c1cccnn1 + chlorine, ClCl → ON=CC(Cl)(c1cnnnc1)c1cccnn1 + hydrogen chloride, Cl: chlorination of a saturated carbon | -24.8
ON=CC(c1cnnnc1)c1cccnn1 + methane, C → C=NO + CC(c1cnnnc1)c1cccnn1: exchange of groups with methane | 5.1
ON=CC(c1cnnnc1)c1cccnn1 + methane, C → Cc1cccnn1 + ON=CCc1cnnnc1: exchange of groups with methane | 2.6
ON=CC(c1cnnnc1)c1cccnn1 + chlorine, ClCl → ON=CC(c1cnnnc1)c1cc(Cl)cnn1 + hydrogen chloride, Cl: chlorination of the aromatic ring | -27.1
ON=CC(c1cnnnc1)c1cccnn1 + nitric acid, O[N+](=O)[O-] → O=[N+]([O-])c1ccnnc1C(C=NO)c1cnnnc1 + water, O: nitration of the aromatic ring with nitric acid | -22.9
ON=CC(c1cnnnc1)c1cccnn1 + chlorine, ClCl → ON=CC(c1cnnnc1)c1nnccc1Cl + hydrogen chloride, Cl: chlorination of the aromatic ring | -27.3
ON=CC1(C(F)(F)F)CCc2nnsc2CC1OC(F)(F)F + hydrogen, [H][H] → ONCC1(C(F)(F)F)CCc2nnsc2CC1OC(F)(F)F: hydrogenation of the C=N bond | -13.1
ON=CC1(C(F)(F)F)CCc2nnsc2CC1OC(F)(F)F + chlorine, ClCl → ON=CC1(C(F)(F)F)CCc2nnsc2CC1(Cl)OC(F)(F)F + hydrogen chloride, Cl: chlorination of a saturated carbon | -20.6
ON=CC1(C(F)(F)F)CCc2nnsc2CC1OC(F)(F)F + methane, C → C=NO + CC1(C(F)(F)F)CCc2nnsc2CC1OC(F)(F)F: exchange of groups with methane | 3.7
ON=CC1(C(F)(F)F)CCc2nnsc2CC1OC(F)(F)F + methane, C → CC1(C=NO)CCc2nnsc2CC1OC(F)(F)F + fluoroform, FC(F)F: exchange of groups with methane | 2.4
ON=CC1(C(F)(F)F)CCc2nnsc2CC1OC(F)(F)F + chlorine, ClCl → ON=CC1(C(F)(F)F)C(Cl)Cc2nnsc2CC1OC(F)(F)F + hydrogen chloride, Cl: chlorination of a saturated carbon | -21.9
ON=CC1(Cl)CCCS1 + hydrogen peroxide, OO → O=S1CCCC1(Cl)C=NO + water, O: oxidation of the sulfur atom with hydrogen peroxide | -50.6
ON=CC1(Cl)CCCS1 + hydrogen, [H][H] → ONCC1(Cl)CCCS1: hydrogenation of the C=N bond | -17.6
ON=CC1(Cl)CCCS1 + chlorine, ClCl → ON=CC1(Cl)CC(Cl)CS1 + hydrogen chloride, Cl: chlorination of a saturated carbon | -29.2
ON=CC1(Cl)CCCS1 + methane, C → C=NO + CC1(Cl)CCCS1: exchange of groups with methane | 3.3
ON=CC1(Cl)CCCS1 → ON=CC1=CCCS1 + hydrogen chloride, Cl: loss of hydrogen chloride | 8.1
ON=CC1(Cl)CCCS1 + water, O → ON=CC1(O)CCCS1 + hydrogen chloride, Cl: exchange of chlorine for hydroxyl | -0.1
ON=CC1(Cl)CCCS1 + chlorine, ClCl → ON=CC1(Cl)CCC(Cl)S1 + hydrogen chloride, Cl: chlorination of a saturated carbon | -28.9
ON=CC12CCCCC1CCCO2 + chlorine, ClCl → ON=CC12CCCCC1CCC(Cl)O2 + hydrogen chloride, Cl: chlorination of a saturated carbon | -31.8
ON=CC12CCCCC1CCCO2 + hydrogen, [H][H] → ONCC12CCCCC1CCCO2: hydrogenation of the C=N bond | -13.5
ON=CC12CCCCC1CCCO2 + chlorine, ClCl → ON=CC12CCC(Cl)CC1CCCO2 + hydrogen chloride, Cl: chlorination of a saturated carbon | -32.4
ON=CC12CCCCC1CCCO2 + methane, C → C=NO + CC12CCCCC1CCCO2: exchange of groups with methane | 6.7